Bond strengths, computed (gas phase, 298.15 K, from a machine-learned potential, ±0.4 kcal/mol):

**CS(=O)(=O)NCF**

bond	radicals formed	bond dissociation enthalpy (kcal/mol)
C-F	[CH2]NS(C)(=O)=O + [F]	112.7
N-H	CS(=O)(=O)[N]CF + [H]	104.9
C-H	[CH2]S(=O)(=O)NCF + [H]	104.2
C-H	CS(=O)(=O)N[CH]F + [H]	100.8
C-N	CS([NH])(=O)=O + [CH2]F	94.8
C-S	[CH3] + O=[S](=O)NCF	76.4
N-S	C[S](=O)=O + [NH]CF	75.5

**CC1CC1C=CS**

bond	radicals formed	bond dissociation enthalpy (kcal/mol)
C-C	CC1[CH]C1 + [CH]=CS	110.8
C-H	CC1[CH]C1C=CS + [H]	108.8
C-H	CC1CC1[C]=CS + [H]	106.1
C-H	C[C]1CC1C=CS + [H]	105.8
C-H	CC1CC1C=[C]S + [H]	105.0
C-C	[CH3] + SC=CC1[CH]C1	98.5
C-H	[CH2]C1CC1C=CS + [H]	97.7
C-H	CC1C[C]1C=CS + [H]	92.1
C-S	[CH]=CC1CC1C + [SH]	87.9
S-H	CC1CC1C=C[S] + [H]	79.4

**COC(=O)CC(N)=O**

bond	radicals formed	bond dissociation enthalpy (kcal/mol)
N-H	COC(=O)CC([NH])=O + [H]	114.6
C-N	COC(=O)C[C]=O + [NH2]	101.9
C-O	C[O] + NC(=O)C[C]=O	101.6
C-H	[CH2]OC(=O)CC(N)=O + [H]	100.0
C-H	COC(=O)[CH]C(N)=O + [H]	92.9
C-C	CO[C]=O + [CH2]C(N)=O	91.0
C-O	[CH3] + NC(=O)CC([O])=O	90.1
C-C	[CH2]C(=O)OC + N[C]=O	84.2